## Heats of reaction, computed (isolated molecules, 298.15 K, ±0.03 eV)

reaction: type, heat of reaction (eV), ΔG (eV)
C#Cc1ccc(N(C)C)s1 + C (methane) → C#C (acetylene) + Cc1ccc(N(C)C)s1: exchange of groups with methane, 0.379, 0.369
C#Cc1ccc(N(C)C)s1 + ClCl (chlorine) → C#Cc1cc(Cl)c(N(C)C)s1 + Cl (hydrogen chloride): chlorination of the aromatic ring, -1.145, -1.116
C#Cc1ccc(N(C)C)s1 + [H][H] (hydrogen) → C=Cc1ccc(N(C)C)s1: hydrogenation of the C#C bond to C=C, -1.830, -1.443
C#Cc1ccc(N(C)C)s1 + ClCl (chlorine) → C#Cc1sc(N(C)C)cc1Cl + Cl (hydrogen chloride): chlorination of the aromatic ring, -1.221, -1.204
C#Cc1ccc(N)s1 + ClCl (chlorine) → C#Cc1cc(Cl)c(N)s1 + Cl (hydrogen chloride): chlorination of the aromatic ring, -1.250, -1.226
C#Cc1ccc(N)s1 + C (methane) → C#C (acetylene) + Cc1ccc(N)s1: exchange of groups with methane, 0.370, 0.355
C#Cc1ccc(N)s1 + [H][H] (hydrogen) → C=Cc1ccc(N)s1: hydrogenation of the C#C bond to C=C, -1.834, -1.447
C#Cc1ccc(N)s1 + ClCl (chlorine) → C#Cc1sc(N)cc1Cl + Cl (hydrogen chloride): chlorination of the aromatic ring, -1.207, -1.189
C#Cc1ccc(NC(C)=O)s1 + ClCl (chlorine) → C#Cc1ccc(NC(=O)CCl)s1 + Cl (hydrogen chloride): chlorination of a saturated carbon, -1.155, -1.097
C#Cc1ccc(NC(C)=O)s1 + O[N+](=O)[O-] (nitric acid) → C#Cc1cc([N+](=O)[O-])c(NC(C)=O)s1 + O (water): nitration of the aromatic ring with nitric acid, -1.469, -1.380
C#Cc1ccc(NC(C)=O)s1 + [H][H] (hydrogen) → C=Cc1ccc(NC(C)=O)s1: hydrogenation of the C#C bond to C=C, -1.826, -1.441
C#Cc1ccc(NC(C)=O)s1 + O[N+](=O)[O-] (nitric acid) → C#Cc1sc(NC(C)=O)cc1[N+](=O)[O-] + O (water): nitration of the aromatic ring with nitric acid, -1.167, -1.104
C#Cc1ccc(OC)s1 + C (methane) → C#C (acetylene) + COc1ccc(C)s1: exchange of groups with methane, 0.353, 0.338
C#Cc1ccc(OC)s1 + ClCl (chlorine) → C#Cc1sc(OC)cc1Cl + Cl (hydrogen chloride): chlorination of the aromatic ring, -1.204, -1.187
C#Cc1ccc(OC)s1 + [H][H] (hydrogen) → C=Cc1ccc(OC)s1: hydrogenation of the C#C bond to C=C, -1.840, -1.455
C#Cc1ccc(OC)s1 + O[N+](=O)[O-] (nitric acid) → C#Cc1cc([N+](=O)[O-])c(OC)s1 + O (water): nitration of the aromatic ring with nitric acid, -1.114, -1.060
C=C(C)c1ccc(C(=O)O)s1 + O (water) → CC(C)(O)c1ccc(C(=O)O)s1: addition of water to the C=C bond, -0.451, 0.050
C=C(C)c1ccc(C(=O)O)s1 + O[N+](=O)[O-] (nitric acid) → C=C(C)c1sc(C(=O)O)cc1[N+](=O)[O-] + O (water): nitration of the aromatic ring with nitric acid, -1.098, -1.037
C=C(C)c1ccc(C(=O)O)s1 + Cl (hydrogen chloride) → CC(CCl)c1ccc(C(=O)O)s1: addition of hydrogen chloride to the C=C bond, -0.476, -0.015
C=C(C)c1ccc(C(=O)O)s1 + C (methane) → C=CC (propene) + Cc1ccc(C(=O)O)s1: exchange of groups with methane, 0.313, 0.194
C=C(C)c1ccc(C(N)=O)s1 + [H][H] (hydrogen) → CC(C)c1ccc(C(N)=O)s1: hydrogenation of the C=C bond, -1.126, -0.752
C=C(C)c1ccc(C(N)=O)s1 + Br (hydrogen bromide) → CC(C)(Br)c1ccc(C(N)=O)s1: addition of hydrogen bromide to the C=C bond, -0.629, -0.140
C=C(C)c1ccc(C(N)=O)s1 + ClCl (chlorine) → C=C(C)c1sc(C(N)=O)cc1Cl + Cl (hydrogen chloride): chlorination of the aromatic ring, -1.119, -1.092
C=C(C)c1ccc(C(N)=O)s1 + C (methane) → C=CC (propene) + Cc1ccc(C(N)=O)s1: exchange of groups with methane, 0.354, 0.236
C=CCc1ccc(CC)s1 + [H][H] (hydrogen) → CCCc1ccc(CC)s1: hydrogenation of the C=C bond, -1.335, -0.954
C=CCc1ccc(CC)s1 + BrBr (bromine) → CCc1ccc(CC(Br)CBr)s1: addition of bromine to the C=C bond, -1.301, -0.771
C=CCc1ccc(CC)s1 + C=CC=C (1,3-butadiene) → CCc1ccc(CC2CC=CCC2)s1: Diels-Alder reaction with 1,3-butadiene, -1.770, -1.109
C=CCc1ccc(CC)s1 + Br (hydrogen bromide) → CCc1ccc(CCCBr)s1: addition of hydrogen bromide to the C=C bond, -0.808, -0.310
C=Cc1ccc(C(C)=O)s1 + Br (hydrogen bromide) → CC(=O)c1ccc(C(C)Br)s1: addition of hydrogen bromide to the C=C bond, -0.641, -0.169
C=Cc1ccc(C(C)=O)s1 + [H][H] (hydrogen) → CCc1ccc(C(C)=O)s1: hydrogenation of the C=C bond, -1.194, -0.827
C=Cc1ccc(C(C)=O)s1 + NO (hydroxylamine) → C=Cc1ccc(C(C)=NO)s1 + O (water): oxime formation, -0.436, -0.382
C=Cc1ccc(C(C)=O)s1 + ClCl (chlorine) → C=Cc1ccc(C(=O)CCl)s1 + Cl (hydrogen chloride): chlorination of a saturated carbon, -1.040, -1.006
C=Cc1ccc(C=C)s1 + O[N+](=O)[O-] (nitric acid) → C=Cc1cc([N+](=O)[O-])c(C=C)s1 + O (water): nitration of the aromatic ring with nitric acid, -1.188, -1.150
C=Cc1ccc(C=C)s1 + Br (hydrogen bromide) → C=Cc1ccc(C(C)Br)s1: addition of hydrogen bromide to the C=C bond, -0.645, -0.197
C=Cc1ccc(C=C)s1 + ClCl (chlorine) → C=Cc1cc(Cl)c(C=C)s1 + Cl (hydrogen chloride): chlorination of the aromatic ring, -1.223, -1.224
C=Cc1ccc(C=C)s1 + C (methane) → C=C (ethylene) + C=Cc1ccc(C)s1: exchange of groups with methane, 0.352, 0.279
C=Cc1ccc(CC(=O)O)s1 + C (methane) → C=Cc1ccc(C)s1 + CC(=O)O (acetic acid): exchange of groups with methane, -0.012, -0.136
C=Cc1ccc(CC(=O)O)s1 + C=CC=C (1,3-butadiene) → O=C(O)Cc1ccc(C2CC=CCC2)s1: Diels-Alder reaction with 1,3-butadiene, -1.614, -0.967
C=Cc1ccc(CC(=O)O)s1 + ClCl (chlorine) → C=Cc1sc(CC(=O)O)cc1Cl + Cl (hydrogen chloride): chlorination of the aromatic ring, -1.231, -1.208
C=Cc1ccc(CC(=O)O)s1 + [H][H] (hydrogen) → CCc1ccc(CC(=O)O)s1: hydrogenation of the C=C bond, -1.180, -0.817
C=Cc1ccc(CC)s1 + [H][H] (hydrogen) → CCc1ccc(CC)s1: hydrogenation of the C=C bond, -1.168, -0.804
C=Cc1ccc(CC)s1 + O[N+](=O)[O-] (nitric acid) → C=Cc1cc([N+](=O)[O-])c(CC)s1 + O (water): nitration of the aromatic ring with nitric acid, -1.286, -1.207
C=Cc1ccc(CC)s1 + O (water) → CCc1ccc(CCO)s1: addition of water to the C=C bond, -0.287, 0.195
C=Cc1ccc(CC)s1 + ClCl (chlorine) → C=Cc1ccc(C(C)Cl)s1 + Cl (hydrogen chloride): chlorination of a saturated carbon, -1.284, -1.250
C=Cc1ccc(CO)s1 + Cl (hydrogen chloride) → OCc1ccc(CCCl)s1: addition of hydrogen chloride to the C=C bond, -0.490, -0.028
C=Cc1ccc(CO)s1 + O (water) → CC(O)c1ccc(CO)s1: addition of water to the C=C bond, -0.350, 0.135
C=Cc1ccc(CO)s1 + ClCl (chlorine) → C=Cc1ccc(C(O)Cl)s1 + Cl (hydrogen chloride): chlorination of a saturated carbon, -1.360, -1.326
C=Cc1ccc(CO)s1 + Br (hydrogen bromide) → CC(Br)c1ccc(CO)s1: addition of hydrogen bromide to the C=C bond, -0.654, -0.185